Calculated enthalpies of homolysis (gas phase, 298.15 K, from a machine-learned potential, ±0.02 eV)

**CCc1ccncc1[N+](=O)[O-]**

bond	radicals formed	enthalpy of homolysis (eV)
C-H	CCc1[c]cncc1[N+](=O)[O-] + hydrogen atom, [H]	4.925
C-H	CCc1ccn[c]c1[N+](=O)[O-] + hydrogen atom, [H]	4.726
C-H	CCc1c[c]ncc1[N+](=O)[O-] + hydrogen atom, [H]	4.702
C-C	ethyl radical, [CH2]C + O=[N+]([O-])c1[c]ccnc1	4.512
C-H	[CH2]Cc1ccncc1[N+](=O)[O-] + hydrogen atom, [H]	4.436
C-H	C[CH]c1ccncc1[N+](=O)[O-] + hydrogen atom, [H]	3.849
C-C	methyl radical, [CH3] + [CH2]c1ccncc1[N+](=O)[O-]	3.452
C-N	CCc1[c]cncc1 + O=[N+][O-]	3.044

**CCc1cnccc1C**

bond	radicals formed	enthalpy of homolysis (eV)
C-H	CCc1cnc[c]c1C + hydrogen atom, [H]	4.891
C-H	CCc1cn[c]cc1C + hydrogen atom, [H]	4.657
C-H	CCc1[c]nccc1C + hydrogen atom, [H]	4.628
C-C	CCc1[c]ccnc1 + methyl radical, [CH3]	4.457
C-C	ethyl radical, [CH2]C + Cc1[c]cncc1	4.441
C-H	[CH2]Cc1cnccc1C + hydrogen atom, [H]	4.391
C-H	[CH2]c1ccncc1CC + hydrogen atom, [H]	3.928
C-H	C[CH]c1cnccc1C + hydrogen atom, [H]	3.794
C-C	methyl radical, [CH3] + [CH2]c1cnccc1C	3.344